Computed bonds broken and formed (gas phase, 298.15 K, bond dissociation enthalpies in kJ/mol, from a machine-learned potential, ±2 kJ/mol):

COC1CC(N)OC1=O + ClCl (chlorine) → NCl + COC1CC(Cl)OC1=O; broken N-C in COC1CC(N)OC1=O 388, Cl-Cl in ClCl (chlorine) 242; formed N-Cl in NCl 256, C-Cl in COC1CC(Cl)OC1=O 349; ΔH 630 - 605 = 25 kJ/mol